**Geometry, computed (isolated molecules, Å, at the energy minimum)**

22
C7H10O4S
C 0.7094 -1.2101 -1.4668
C -0.4018 0.4333 4.3577
C -1.1968 1.4980 -3.9248
O 1.4904 -0.3774 2.7093
H 1.6958 -1.8570 0.3489
H 1.8376 -0.1463 0.0459
O 0.2323 1.1426 -1.5466
H -0.0330 -2.0051 -1.5342
O -1.1702 -0.8697 0.5444
C 0.1197 0.0542 -2.0578
H -0.3135 2.1248 -3.9931
H 1.5561 -1.5019 -2.0900
H -1.8465 1.8627 -3.1357
C 1.1543 -0.9907 -0.0360
H 0.3133 1.2515 4.3607
C 0.3552 -0.3349 2.3053
H 0.0138 -0.4077 4.9064
O -0.7002 0.0439 3.0103
S -0.7237 -0.2033 -3.5878
H -1.7262 1.4898 -4.8736
C -0.0187 -0.7402 0.8732
H -1.3473 0.7437 4.7844

Structure: COC(=O)C(=O)CCC(=O)SC

28
C12H11ClO4
C 2.7991 -0.3577 1.2468
C 3.5973 -2.3486 2.3081
C -0.3200 1.5223 -1.3350
H -0.1817 2.5635 -1.6362
H 2.4767 -4.1428 1.9615
C 3.7293 -0.9890 2.0633
O -2.8433 1.7538 -2.6187
C 0.7274 -0.4395 -0.2006
Cl 4.7490 -3.1421 3.3226
H -5.1754 0.6347 -2.2837
O -3.9831 1.3168 -0.7279
H 2.9023 0.7015 1.0613
O -1.6896 1.3767 0.6282
C 1.7481 -1.0778 0.6794
C 2.5561 -3.0863 1.7536
H -0.4170 0.9455 -2.2518
C -5.1952 1.3781 -1.4914
H 4.5449 -0.4386 2.5075
C -2.8823 1.5206 -1.4363
O -0.1730 -1.0969 -0.6836
H -5.9906 1.1714 -0.7863
C -1.6167 1.4456 -0.5724
H 0.8167 -2.9900 0.4954
H 1.7890 1.2324 -0.9914
H 0.8682 1.5810 0.4628
C 1.6363 -2.4450 0.9406
H -5.3118 2.3658 -1.9292
C 0.8393 1.0448 -0.4866

Structure: COC(=O)C(=O)CCC(=O)c1ccc(Cl)cc1

30
C12H13NO4
C -1.4494 -1.9609 -1.5898
O -2.5106 -1.7371 -1.0620
C -0.0293 -1.7647 0.4315
C -1.2496 -1.7205 -3.0889
H -2.0723 -1.5801 -5.5535
O 0.1417 0.0854 -1.0377
H 0.6068 -2.5329 -1.4923
H 1.7312 4.2574 3.9909
H 1.2111 0.7374 4.5526
O -2.1717 -0.9111 -3.5910
N 1.8579 3.2817 4.1955
H -1.0658 -0.1699 -5.1803
C 0.2594 -0.3107 0.1106
H 1.5962 3.0445 5.1364
H 0.8008 -2.1918 0.9947
H -0.9116 -1.8062 1.0741
C 0.6658 0.6014 1.2006
H 0.8740 2.2551 -0.1352
O -0.3629 -2.2418 -3.7180
H 1.5628 3.8511 1.6287
C -0.2697 -2.5440 -0.8509
C 1.4286 2.4041 3.2138
C 1.1390 1.0729 3.5265
C 0.7636 0.1865 2.5303
H -2.8429 0.0047 -5.2539
C 1.3341 2.8235 1.8801
C -2.0218 -0.6513 -4.9915
C 0.9556 1.9348 0.8936
H -0.5095 -3.5823 -0.6163
H 0.5384 -0.8352 2.8014

Structure: COC(=O)C(=O)CCC(=O)c1ccc(N)cc1

25
C10H10O5
C 0.7571 5.1805 -0.1063
C 0.0991 4.2854 0.7841
H -0.4227 4.5112 1.6964
O 0.9670 3.1064 -0.9087
H -1.4467 -0.7438 0.5635
C -0.5037 -3.2936 0.1102
C 0.0043 -1.9403 -0.4134
C 1.2612 4.4112 -1.1072
H 1.2391 0.5060 -0.2731
C -0.3625 -0.7603 0.4395
C -0.1981 1.7230 0.7171
O -0.8289 1.6257 1.7520
O -0.1622 -4.2971 -0.6863
O 0.6459 -1.8768 -1.4322
H -0.2397 0.7027 -1.1476
H 0.8475 6.2481 -0.0187
H -0.2596 -6.2864 -0.9827
C -0.6152 -5.5827 -0.2406
H 1.8260 4.6357 -1.9930
C 0.1556 0.5354 -0.1438
O -1.1367 -3.3956 1.1308
C 0.2537 3.0396 0.2545
H -1.7002 -5.5968 -0.1803
H 0.0194 -0.9304 1.4477
H -0.1997 -5.8072 0.7380

Structure: COC(=O)C(=O)CCC(=O)c1ccco1

16
C5H7BrO3
H 0.5079 -2.4953 1.3840
H -0.7852 -0.4437 1.8131
H 0.8732 0.0493 1.5316
H -0.2894 2.6609 -1.5218
C 0.3104 -1.8073 0.5616
O -0.7543 0.0961 -1.1641
O 2.2620 -0.9269 -0.5490
C 1.5248 -1.8224 -0.3242
Br 1.8400 -3.5939 -1.1046
C -0.4632 0.4812 -0.0605
H -1.9701 2.3708 -1.0433
O -0.5368 1.7580 0.3299
H -0.5196 -2.2175 -0.0106
H -1.0190 3.6372 -0.2164
C -0.9858 2.6627 -0.6880
C 0.0049 -0.4091 1.0624

Structure: COC(=O)CCC(=O)Br